Reaction energies, computed (gas phase, 298.15 K, ±3 kJ/mol):

| reaction | heat of reaction (kJ/mol) | ΔG (kJ/mol) | log10 K |
| --- | --- | --- | --- |
| Cc1cccc(NCCc2ccccc2)c1 + methane (C) = CCNc1cccc(C)c1 + toluene (Cc1ccccc1) | 18.0 | 1.2 | -0.2 |
| Cc1cccc(NCCc2ccccc2)c1 + chlorine (ClCl) = Cc1cccc(NCC(Cl)c2ccccc2)c1 + hydrogen chloride (Cl) | -126.2 | -123.5 | 21.6 |
| Cc1cccc(NCCl)c1 + nitric acid (O[N+](=O)[O-]) = Cc1cc(NCCl)cc([N+](=O)[O-])c1 + water (O) | -129.2 | -122.7 | 21.5 |
| Cc1cccc(NCCl)c1 + chlorine (ClCl) = Cc1cccc(NC(Cl)Cl)c1 + hydrogen chloride (Cl) | -107.0 | -104.6 | 18.3 |